**Geometry (calculated, gas phase, Å, at the energy minimum)**

47
C16H25N3O3
H 0.793 -2.723 2.316
H 2.511 0.181 -2.155
H -2.433 -2.703 2.425
H 1.322 -1.667 1.192
C -0.364 1.675 3.447
N 0.587 -2.335 1.403
H -2.086 1.394 1.378
O -1.391 1.755 4.096
H 2.266 3.084 -3.070
H 4.267 2.571 -4.472
H 0.159 0.893 -2.507
H 4.651 2.374 -2.763
H 4.356 0.958 -3.768
H -1.824 -3.450 0.919
H -0.273 -1.051 3.457
H 0.443 2.311 -1.474
H -1.825 -0.476 2.903
H -3.085 -0.671 1.135
C -0.789 -0.623 2.594
H 1.547 2.402 3.150
C -2.636 -1.464 0.539
C -0.849 -1.739 -1.228
H 1.972 1.683 -4.077
C 2.563 2.045 -3.233
N 0.736 2.420 3.736
C -3.592 -1.920 -0.451
C 2.226 1.223 -1.997
N -0.258 -2.952 -1.159
C 4.043 1.986 -3.581
H -0.699 2.330 0.834
O -1.184 -1.223 -2.280
O 0.510 0.474 -0.526
H -1.487 0.804 -0.967
H 2.800 1.586 -1.140
C -1.967 -2.518 1.460
C -1.191 -1.025 0.092
C -0.698 -1.643 1.442
H 0.817 0.681 1.952
H 0.666 3.111 4.460
H -5.075 -2.672 -1.992
C 0.752 1.276 -1.671
C -0.232 0.752 2.253
C -4.385 -2.326 -1.264
C -1.036 1.322 1.084
H 0.000 -3.363 -2.039
H 0.241 -3.191 -0.310
C -0.869 0.444 -0.143

Structure: C#C[C@H]1C[C@]2(N)C[C@H](C(N)=O)C[C@@H](OCCCC)[C@]12C(N)=O

47
C16H25N3O3
H -0.393 4.696 0.587
N 1.582 -0.409 -2.853
H -0.492 1.181 1.667
C -0.796 0.231 2.114
O -0.202 -4.743 -2.704
H 2.207 0.368 -2.664
H -1.697 -0.920 -2.393
H -1.169 1.305 -3.308
H 0.414 2.001 -2.841
H -1.413 -0.919 -0.054
C 0.310 -3.652 -2.515
C -0.435 -2.550 -1.771
H 1.485 -0.476 -3.862
H -1.872 0.105 1.942
C -0.353 1.276 -2.586
H -1.409 -2.994 -1.569
H 0.119 2.881 4.039
H -1.466 3.404 4.604
H 1.917 -2.402 -2.818
H 0.021 -3.029 0.291
H -0.710 -0.789 3.976
H -1.757 1.027 -0.937
H 2.077 -4.044 -3.423
C -0.503 3.752 0.113
C 1.620 0.794 -0.339
N 1.565 -3.346 -2.916
H -2.345 1.072 4.248
H -1.064 1.130 5.435
O -0.099 -0.847 1.496
C -0.679 -1.260 -2.593
O 2.162 1.646 -1.032
C 0.274 -0.108 -2.291
H 1.695 -0.314 1.382
H -1.250 2.894 2.934
H 1.313 -2.155 -0.530
C -0.488 0.208 3.594
C 0.254 0.236 -0.741
H 0.583 0.376 3.733
H 3.097 0.684 1.020
C 0.230 -2.234 -0.423
C -0.743 1.398 -1.097
N 2.212 0.288 0.760
C -0.608 2.686 -0.442
C -0.952 2.690 3.962
H -0.642 -1.475 -3.664
C -1.275 1.258 4.373
C -0.325 -0.921 0.098

Structure: C#C[C@H]1C[C@]2(N)C[C@@H](C(N)=O)C[C@@H](OCCCC)[C@]12C(N)=O

44
C14H24N2O2SSi
N -0.180 -2.901 1.880
H 0.199 -2.824 -1.098
H 1.820 2.216 1.294
H 0.135 3.577 0.943
H 2.076 1.202 -2.005
H 2.142 -1.297 -1.624
H -0.667 4.246 -0.471
H -0.780 -1.182 2.828
H 1.157 -1.476 0.447
H -2.535 -2.115 0.520
H -0.971 -2.850 -2.407
C -2.772 -1.472 -0.328
H -0.101 2.306 -1.822
H -0.942 0.679 -3.136
C 0.447 2.474 -0.892
H 1.347 3.040 -1.152
C -0.276 -2.207 -1.862
N 1.508 0.488 -1.557
C 1.923 1.249 0.807
C -0.198 -1.635 2.027
Si -1.240 -0.771 -1.137
H 4.615 -1.787 2.943
C 0.912 1.114 -0.354
H 1.129 0.543 2.686
C 2.797 -0.620 2.258
O -0.990 -3.520 2.843
O 2.481 -0.504 -1.200
C -1.792 0.311 -2.562
C 3.764 -1.241 2.622
H -0.866 -4.452 2.651
H -2.295 3.180 1.103
H -2.406 -0.299 -3.229
C -1.685 2.584 0.424
H -3.314 -2.074 -1.062
C -0.210 0.176 0.182
H -2.400 1.159 -2.251
H 2.938 1.166 0.426
C 1.619 0.116 1.811
C 0.600 -0.798 1.087
C -0.414 3.313 0.038
H 0.471 -1.865 -2.580
H -3.437 -0.686 0.025
S -1.320 1.079 1.342
H -2.289 2.356 -0.455

Structure: C#C[C@H]1C[C@]2(NO)CCCS[C@]2([Si](C)(C)C)[C@@H]1/C=N/O